# Conformers of C=C/C=C(\C=C)C(=O)c1ccco1 (calculated, isolated molecules, atoms numbered as in the SMILES, hydrogens last, from a machine-learned potential, ±0.1 kcal/mol)

conformer	shape	ΔE (kcal/mol)
1	C1-C2-C3-C4 -176°; C3-C4-C5-C6 45°; C3-C4-C7-O8 144°; C4-C7-C9-C10 168°	0.00
2	C1-C2-C3-C4 180°; C3-C4-C5-C6 165°; C3-C4-C7-O8 -51°; C4-C7-C9-C10 171°	0.26
3	C1-C2-C3-C4 -175°; C3-C4-C5-C6 44°; C3-C4-C7-O8 20°; C4-C7-C9-C10 -170°	1.12
4	C1-C2-C3-C4 -178°; C3-C4-C5-C6 -175°; C3-C4-C7-O8 89°; C4-C7-C9-C10 -178°	1.15
5	C1-C2-C3-C4 -180°; C3-C4-C5-C6 -180°; C3-C4-C7-O8 -180°; C4-C7-C9-C10 179°	2.23